Bond dissociation enthalpies (computed, gas phase, 298.15 K, ±0.5 kcal/mol)

**FCC1=CCCC1[SiH3]**

bond	radicals formed	bond dissociation enthalpy (kcal/mol)
C-H	FCC1=[C]CCC1[SiH3] + [H]	114.1
C-C	[CH2]F + [SiH3]C1[C]=CCC1	106.1
C-F	[F] + [CH2]C1=CCCC1[SiH3]	97.2
C-H	FCC1=CC[CH]C1[SiH3] + [H]	94.8
Si-H	FCC1=CCCC1[SiH2] + [H]	92.4
C-H	F[CH]C1=CCCC1[SiH3] + [H]	85.0
C-H	FCC1=C[CH]CC1[SiH3] + [H]	83.2
C-H	FCC1=CCC[C]1[SiH3] + [H]	82.0
C-Si	FCC1=CCC[CH]1 + [SiH3]	70.5

**FCC1CCC=C1C(F)F**

bond	radicals formed	bond dissociation enthalpy (kcal/mol)
C-H	FCC1CC[C]=C1C(F)F + [H]	114.2
C-F	[F] + [CH2]C1CCC=C1C(F)F	113.8
C-C	FCC1[C]=CCC1 + F[CH]F	109.1
C-F	F[CH]C1=CCCC1CF + [F]	105.6
C-H	F[CH]C1CCC=C1C(F)F + [H]	99.7
C-H	FCC1[CH]CC=C1C(F)F + [H]	97.8
C-H	FCC1CCC=C1[C](F)F + [H]	92.3
C-H	FC[C]1CCC=C1C(F)F + [H]	86.0
C-H	FCC1C[CH]C=C1C(F)F + [H]	84.3
C-C	[CH2]F + FC(F)C1=CCC[CH]1	78.1

**Fc1ccc(C2=CCCC2Br)cc1**

bond	radicals formed	bond dissociation enthalpy (kcal/mol)
C-F	[F] + BrC1CCC=C1c1cc[c]cc1	126.2
C-C	Fc1cc[c]cc1 + BrC1[C]=CCC1	122.7
C-H	Fc1[c]cc(C2=CCCC2Br)cc1 + [H]	114.6
C-H	Fc1ccc(C2=[C]CCC2Br)cc1 + [H]	113.2
C-H	Fc1c[c]c(C2=CCCC2Br)cc1 + [H]	112.3
C-H	Fc1ccc(C2=CC[CH]C2Br)cc1 + [H]	94.7
C-H	Fc1ccc(C2=CCC[C]2Br)cc1 + [H]	87.1
C-H	Fc1ccc(C2=C[CH]CC2Br)cc1 + [H]	79.8
C-Br	Fc1ccc(C2=CCC[CH]2)cc1 + [Br]	57.9

**Fc1ccc(C2C=CCC2)cc1**

bond	radicals formed	bond dissociation enthalpy (kcal/mol)
C-F	[F] + [c]1ccc(C2C=CCC2)cc1	126.6
C-H	Fc1[c]cc(C2C=CCC2)cc1 + [H]	114.8
C-H	Fc1ccc(C2[C]=CCC2)cc1 + [H]	114.4
C-H	Fc1ccc(C2C=[C]CC2)cc1 + [H]	113.7
C-H	Fc1c[c]c(C2C=CCC2)cc1 + [H]	113.0
C-H	Fc1ccc(C2[CH]CC=C2)cc1 + [H]	97.2
C-C	Fc1cc[c]cc1 + [CH]1C=CCC1	88.2
C-H	Fc1ccc(C2C=C[CH]C2)cc1 + [H]	84.7
C-H	Fc1ccc([C]2C=CCC2)cc1 + [H]	76.0

**Fc1ccc(C2CCC=C2C(F)(F)F)cc1**

bond	radicals formed	bond dissociation enthalpy (kcal/mol)
C-F	[F] + FC(F)(F)C1=CCCC1c1cc[c]cc1	126.7
C-F	F[C](F)C1=CCCC1c1ccc(F)cc1 + [F]	116.5
C-H	Fc1ccc(C2CC[C]=C2C(F)(F)F)cc1 + [H]	115.1
C-H	Fc1[c]cc(C2CCC=C2C(F)(F)F)cc1 + [H]	115.0
C-C	Fc1ccc(C2[C]=CCC2)cc1 + F[C](F)F	113.2
C-H	Fc1c[c]c(C2CCC=C2C(F)(F)F)cc1 + [H]	112.7
C-H	Fc1ccc(C2[CH]CC=C2C(F)(F)F)cc1 + [H]	97.2
C-C	Fc1cc[c]cc1 + FC(F)(F)C1=CCC[CH]1	89.1
C-H	Fc1ccc(C2C[CH]C=C2C(F)(F)F)cc1 + [H]	84.3
C-H	Fc1ccc([C]2CCC=C2C(F)(F)F)cc1 + [H]	80.4

**N#CC1=CCCC1**

bond	radicals formed	bond dissociation enthalpy (kcal/mol)
C-C	[C]#N + [C]1=CCCC1	137.0
C-H	N#CC1=[C]CCC1 + [H]	115.3
C-H	N#CC1=CC[CH]C1 + [H]	97.0
C-H	N#CC1=CCC[CH]1 + [H]	86.1
C-H	N#CC1=C[CH]CC1 + [H]	81.0

**N#CC1C=CCC1**

bond	radicals formed	bond dissociation enthalpy (kcal/mol)
C-H	N#CC1[C]=CCC1 + [H]	115.8
C-H	N#CC1C=[C]CC1 + [H]	114.4
C-C	[C]#N + [CH]1C=CCC1	104.5
C-H	N#CC1[CH]CC=C1 + [H]	98.3
C-H	N#CC1C=C[CH]C1 + [H]	85.2
C-H	N#C[C]1C=CCC1 + [H]	78.1

**N#CCC1=CCCC1**

bond	radicals formed	bond dissociation enthalpy (kcal/mol)
C-H	N#CCC1=[C]CCC1 + [H]	114.8
C-C	[C]#N + [CH2]C1=CCCC1	106.4
C-C	[CH2]C#N + [C]1=CCCC1	98.7
C-H	N#CCC1=CC[CH]C1 + [H]	96.8
C-H	N#CCC1=CCC[CH]1 + [H]	85.7
C-H	N#CCC1=C[CH]CC1 + [H]	84.7
C-H	N#C[CH]C1=CCCC1 + [H]	80.4